Calculated isomers (isolated molecules, 298.15 K)

C7H12O4 (±0.9 kJ/mol)

isomer	relative enthalpy (kJ/mol)
CC(=O)O/C=C/OCCCO	4
CC(=O)O/C=C\OCCCO	0

C9H11NOS (±2 kJ/mol)

isomer	relative enthalpy (kJ/mol)
CSc1ccccc1NC(C)=O	0
C=CCc1cccnc1[S@@](C)=O	205

C15H25N3O (±3 kJ/mol)

isomer	relative enthalpy (kJ/mol)
CC(C)[C@@H]1C[C@@H]2CCCCO[C@]2(Cc2nc[nH]n2)C1	36
CC(C)(C)[C@@]12CCC[C@H](Cc3nnno3)[C@@H]1CCC2	177
C=C[C@@H]1CN[C@@H]2CCC[C@]3(C(N)=O)CCCN[C@@]23C1	0
CC(C)(C)c1nccc(C(=O)NCN)c1C(C)(C)C	47
Cn1ccc(C(=O)N[C@@H]2CCCC[C@@H](CN)CC2)c1	25
CC[C@@H]1[C@H]2CCC[C@@H]2CCCN1Cc1onnc1C	200

C9H5ClN2O2 (±3 kJ/mol)

isomer	relative enthalpy (kJ/mol)
O=[N+]([O-])c1ccc2ccc(Cl)cc2n1	12
O=[N+]([O-])c1ccc2ccc(Cl)nc2c1	0

C6H11NO2S (±0.8 kJ/mol)

isomer	relative enthalpy (kJ/mol)
CS(=O)(=O)[N@@]1C[C@H]1C1CC1	13
CS(=O)(=O)[N@@]1C[C@@H]1C1CC1	0

C12H21NS (±1 kJ/mol)

isomer	relative enthalpy (kJ/mol)
C1CC[C@@H]2C[C@@H]3NCCC[C@H]3[C@H]2SC1	14
C1CC[C@@H]2C[C@@H]3NCCC[C@@H]3[C@H]2SC1	9
C1CC[C@@H]2C[C@@H]3NCCC[C@@H]3[C@@H]2SC1	11
C1CC[C@@H]2C[C@@H]3NCCC[C@H]3[C@@H]2SC1	0

C11H17F2N3O2S (±1.2 kJ/mol)

isomer	relative enthalpy (kJ/mol)
CSC[C@@](O)(NN)[C@H](COc1cccnc1)C(F)F	0
CSC[C@@](O)(NN)[C@@H](COc1cccnc1)C(F)F	4

C8H12F2O (±0.9 kJ/mol)

isomer	relative enthalpy (kJ/mol)
FC(F)[C@@H]1CC[C@@H]2OCC[C@@H]21	1
FC(F)[C@@H]1CC[C@H]2OCC[C@H]21	0
FC(F)[C@@H]1CC[C@@H]2OCC[C@H]21	48
FC(F)[C@@H]1CC[C@H]2OCC[C@@H]21	55